Calculated conformers (gas phase, atoms numbered as in the SMILES, hydrogens last, machine-learned potential, ±0.4 kJ/mol)

**C=Cc1ccnnc1OCC**

| conformer | shape | ΔE (kJ/mol) |
| --- | --- | --- |
| 1 | C1-C2-C3-C4 179°; N7-C8-O9-C10 0°; C8-O9-C10-C11 180° | 0.00 |
| 2 | C1-C2-C3-C4 -23°; N7-C8-O9-C10 0°; C8-O9-C10-C11 180° | 0.39 |
| 3 | C1-C2-C3-C4 -24°; N7-C8-O9-C10 -2°; C8-O9-C10-C11 -80° | 2.18 |

**CS(=O)(=O)N[C@@H](B(O)O)C(=O)O**

| conformer | shape | ΔE (kJ/mol) |
| --- | --- | --- |
| 1 | C1-S2-N5-C6 115°; S2-N5-C6-B7 146°; N5-C6-B7-O8 163°; C6-B7-O8-H18 -5°; C6-B7-O9-H19 -178°; hydrogen bond N5-H···O9 2.22 Å; hydrogen bond O8-H···O11 1.97 Å | 0.00 |
| 2 | C1-S2-N5-C6 -92°; S2-N5-C6-B7 163°; N5-C6-B7-O8 160°; C6-B7-O8-H18 178°; C6-B7-O9-H19 2° | 21.46 |
| 3 | C1-S2-N5-C6 67°; S2-N5-C6-B7 153°; N5-C6-B7-O8 -87°; C6-B7-O8-H18 1°; C6-B7-O9-H19 1° | 28.28 |
| 4 | C1-S2-N5-C6 96°; S2-N5-C6-B7 54°; N5-C6-B7-O8 47°; C6-B7-O8-H18 -176°; C6-B7-O9-H19 -178° | 35.43 |

**Cc1ccccc1C(=O)Nc1cnn[nH]1**

| conformer | shape | ΔE (kJ/mol) |
| --- | --- | --- |
| 1 | C6-C7-C8-O9 -138°; C7-C8-N10-C11 -179°; C8-N10-C11-C12 -180°; hydrogen bond N15-H···O9 2.09 Å | 0.00 |
| 2 | C6-C7-C8-O9 39°; C7-C8-N10-C11 180°; C8-N10-C11-C12 179°; hydrogen bond N15-H···O9 2.09 Å | 5.00 |
| 3 | C6-C7-C8-O9 -138°; C7-C8-N10-C11 -178°; C8-N10-C11-C12 2° | 21.85 |
| 4 | C6-C7-C8-O9 93°; C7-C8-N10-C11 -3°; C8-N10-C11-C12 -180° | 27.67 |